Acidities, calculated (isolated molecules, 298.15 K, machine-learned potential, ±1.8 kJ/mol)

**CC=COS(C)(=O)=O**

ion formed,atom,deprotonation enthalpy (kJ/mol)
[CH2-]S(=O)(=O)OC=CC,C,1497

**CC=CS**

ion formed,atom,deprotonation enthalpy (kJ/mol)
CC=C[S-],S,1444